**Geometry and vibrations (computed, isolated molecules, Å, at the energy minimum)**

COC(=O)[C@H]1CO[C@H](CN)C1, C7H13NO3:

Vibrational wavenumbers, cm⁻¹: 18, 38, 104, 130, 158, 165, 228, 253, 264, 290, 328, 368, 375, 549, 604, 712, 753, 764, 823, 866, 900, 918, 950, 977, 1001, 1039, 1060, 1090, 1105, 1130, 1147, 1183, 1186, 1206, 1226, 1236, 1278, 1305, 1314, 1329, 1347, 1379, 1408, 1418, 1433, 1480, 1490, 1496, 1506, 1508, 1527, 1649, 1786, 3001, 3021, 3026, 3066, 3076, 3079, 3111, 3123, 3141, 3148, 3181, 3512, 3598
Zero-point energy: 544 kJ/mol
Entropy at 298.15 K (vibrations below 60 cm^-1 counted as 60): 441.6 J/(mol K)
Rotational constants (GHz): 2.538, 0.567, 0.532

24
COC(=O)[C@H]1CO[C@H](CN)C1
H 0.70 -2.89 0.67
O -0.52 2.40 -1.14
H 0.97 -0.70 -2.12
H 2.45 0.24 1.30
H 1.46 -1.26 2.97
C -2.99 2.05 -1.89
H 2.60 -2.09 1.91
C 1.09 -0.14 -1.20
C 1.63 -0.42 1.02
N 0.52 -2.51 1.59
H 0.48 -3.29 2.23
H 1.58 0.82 -1.42
C 1.61 -1.62 1.95
H 0.48 1.43 1.11
H -3.98 1.65 -2.09
C 0.30 0.36 0.97
C -0.22 0.11 -0.46
O -2.23 0.96 -1.35
O 1.86 -0.91 -0.30
H -2.54 2.42 -2.80
C -0.97 1.29 -1.01
H -3.05 2.86 -1.17
H -0.84 -0.78 -0.48
H -0.40 0.00 1.72

COC(=O)[C@H]1CO[C@H](Cc2ccccc2)C1, C13H16O3:

Vibrational wavenumbers, cm⁻¹: 10, 28, 50, 72, 96, 112, 144, 158, 187, 237, 276, 290, 334, 372, 400, 416, 451, 498, 541, 620, 629, 712, 721, 736, 762, 779, 810, 848, 863, 893, 907, 925, 950, 969, 989, 1001, 1006, 1018, 1044, 1051, 1067, 1093, 1102, 1120, 1132, 1172, 1186, 1194, 1200, 1216, 1216, 1232, 1238, 1268, 1302, 1311, 1330, 1334, 1349, 1365, 1384, 1406, 1419, 1480, 1482, 1487, 1497, 1502, 1508, 1527, 1533, 1630, 1653, 1793, 2998, 3031, 3046, 3065, 3078, 3092, 3093, 3113, 3131, 3147, 3166, 3179, 3180, 3190, 3198, 3207
Zero-point energy: 709 kJ/mol
Entropy at 298.15 K (vibrations below 60 cm^-1 counted as 60): 511.8 J/(mol K)
Rotational constants (GHz): 0.775, 0.374, 0.308

32
COC(=O)[C@H]1CO[C@H](Cc2ccccc2)C1
H 0.97 0.36 -2.26
H 2.28 -1.28 0.96
O 0.75 -1.54 -1.56
C 1.15 0.22 -0.07
H 0.15 0.66 -0.01
H 1.31 -3.02 -0.26
H -1.86 -1.13 -2.02
C -2.99 0.36 -0.96
O 1.84 2.46 -0.15
O 3.18 1.04 0.96
H -0.78 -3.14 0.92
C 1.40 -0.28 -1.49
C 1.24 -1.08 0.72
H -3.34 0.85 -1.86
C -2.17 -0.75 -1.05
C 2.17 1.25 0.33
H -3.24 0.57 2.41
C -2.11 -0.91 1.34
H 3.76 3.24 -0.31
H 2.47 -0.39 -1.68
H -1.78 -1.41 2.25
H 2.91 3.61 1.20
H 2.39 4.39 -0.32
H -1.06 -3.22 -0.82
H 0.67 -1.05 1.65
C -0.76 -2.56 0.00
C -3.37 0.85 0.29
C -2.94 0.21 1.44
C 2.79 3.49 0.13
H -4.02 1.72 0.36
C -1.71 -1.40 0.10
C 0.69 -2.13 -0.26

COC(=O)[C@H]1CO[C@@H](Cc2ccccc2)C1, C13H16O3:

Vibrational wavenumbers, cm⁻¹: 30, 40, 61, 70, 78, 147, 153, 170, 217, 250, 268, 318, 354, 361, 412, 447, 466, 492, 572, 627, 639, 684, 687, 714, 763, 798, 817, 838, 862, 869, 882, 932, 956, 967, 989, 1006, 1018, 1023, 1036, 1050, 1068, 1080, 1101, 1120, 1131, 1172, 1187, 1201, 1202, 1218, 1225, 1230, 1237, 1252, 1276, 1320, 1330, 1349, 1354, 1370, 1387, 1396, 1408, 1478, 1479, 1488, 1495, 1504, 1506, 1513, 1533, 1629, 1653, 1793, 2991, 3002, 3044, 3066, 3072, 3085, 3090, 3138, 3147, 3152, 3166, 3178, 3179, 3191, 3201, 3210
Zero-point energy: 710 kJ/mol
Entropy at 298.15 K (vibrations below 60 cm^-1 counted as 60): 505.0 J/(mol K)
Rotational constants (GHz): 0.715, 0.548, 0.402

32
COC(=O)[C@H]1CO[C@@H](Cc2ccccc2)C1
H 2.69 0.42 -2.04
H -0.65 1.02 3.23
C 0.54 2.15 -1.89
C -0.10 -2.15 2.18
H -0.43 -3.16 2.36
H 0.21 -1.04 -1.37
H 1.31 -2.71 0.66
C 0.88 -1.89 1.22
C 0.61 -0.23 -1.96
H -3.48 -1.37 -0.03
C 1.87 0.39 -1.31
H -2.68 -0.20 1.06
H 0.04 3.02 -1.48
C -0.22 0.20 2.67
H 1.08 1.47 1.53
H -3.85 0.37 -0.13
H 3.18 0.28 0.36
H 1.01 2.40 -2.85
C -0.65 -1.10 2.91
C 2.38 -0.33 -0.06
H 2.82 -1.27 -0.37
O 1.52 1.72 -0.96
H 0.84 -0.61 -2.95
C -1.44 0.93 -0.97
C -3.08 -0.37 0.07
C -0.37 0.95 -2.05
O -2.04 -0.27 -0.91
H -0.90 0.95 -3.00
H -1.40 -1.30 3.66
C 1.32 -0.59 0.98
O -1.76 1.87 -0.29
C 0.76 0.46 1.72

COC(=O)[C@H]1CO[C@@H](N(C)C)C1, C8H15NO3:

Vibrational wavenumbers, cm⁻¹: 18, 27, 98, 137, 156, 166, 210, 246, 253, 256, 286, 305, 325, 361, 422, 478, 566, 583, 714, 754, 769, 806, 887, 919, 939, 962, 1017, 1058, 1072, 1076, 1090, 1104, 1121, 1125, 1186, 1191, 1194, 1211, 1233, 1253, 1271, 1304, 1319, 1332, 1354, 1381, 1416, 1428, 1442, 1477, 1480, 1490, 1496, 1498, 1507, 1508, 1518, 1532, 1535, 1787, 2984, 2986, 3028, 3067, 3078, 3082, 3087, 3094, 3103, 3118, 3123, 3132, 3149, 3150, 3182
Zero-point energy: 616 kJ/mol
Entropy at 298.15 K (vibrations below 60 cm^-1 counted as 60): 461.1 J/(mol K)
Rotational constants (GHz): 2.515, 0.462, 0.437

27
COC(=O)[C@H]1CO[C@@H](N(C)C)C1
H 1.06 -0.34 0.91
H -0.17 -0.75 2.11
H -0.28 4.87 2.29
H 1.72 -0.69 -0.96
O -1.43 -0.84 -0.80
C 0.12 2.04 0.82
C 1.29 -1.57 -1.44
H 0.71 -4.11 -1.54
O 1.21 2.15 0.32
H -1.21 -2.24 0.65
H 2.11 -2.21 -1.77
N 0.46 -2.32 -0.51
C -0.10 -3.48 -1.19
H 0.49 4.64 0.69
C -0.01 -0.47 1.07
H 1.26 3.98 2.14
C -0.75 0.82 0.70
H -0.70 -4.06 -0.49
C 0.31 4.20 1.67
H -0.73 -3.21 -2.04
C -0.57 -1.54 0.12
O -0.47 3.01 1.54
H 0.73 -1.25 -2.33
C -1.12 0.54 -0.76
H -2.00 1.09 -1.09
H -0.28 0.78 -1.41
H -1.65 0.95 1.29

COC(=O)[C@H]1CO[C@H](NC(C)=O)C1, C8H13NO4:

Vibrational wavenumbers, cm⁻¹: 17, 41, 53, 65, 76, 121, 137, 157, 172, 240, 246, 296, 351, 373, 408, 448, 492, 566, 631, 635, 749, 756, 785, 903, 913, 930, 958, 967, 1008, 1009, 1056, 1060, 1068, 1102, 1135, 1159, 1186, 1205, 1216, 1234, 1261, 1272, 1303, 1320, 1346, 1381, 1400, 1407, 1424, 1476, 1481, 1492, 1495, 1497, 1508, 1523, 1536, 1742, 1793, 3056, 3056, 3068, 3072, 3086, 3103, 3122, 3135, 3151, 3156, 3159, 3183, 3641
Zero-point energy: 566 kJ/mol
Entropy at 298.15 K (vibrations below 60 cm^-1 counted as 60): 498.9 J/(mol K)
Rotational constants (GHz): 1.577, 0.380, 0.344

26
COC(=O)[C@H]1CO[C@H](NC(C)=O)C1
N 1.91 -0.89 0.38
C -3.42 2.36 -1.52
C -2.12 1.15 -0.01
H 2.54 -0.22 0.80
H 0.00 1.23 -0.27
C 2.40 -1.85 -0.45
C 3.82 -1.66 -0.91
H -0.03 1.83 2.09
H 4.46 -2.34 -0.35
O 1.72 -2.80 -0.79
H 3.88 -1.94 -1.96
O -3.11 0.85 0.59
H -4.05 1.50 -1.76
O -2.12 1.92 -1.11
O 0.59 -0.13 2.11
H 0.63 -2.09 1.50
C -0.55 -0.82 0.18
H 4.18 -0.64 -0.78
H -1.31 0.64 2.42
H -3.25 2.96 -2.41
C 0.65 -1.09 1.08
C -0.73 0.69 0.34
H -3.89 2.94 -0.74
H -1.43 -1.33 0.57
C -0.42 0.85 1.83
H -0.37 -1.14 -0.84

COC(=O)[C@H]1CO[C@H](OC(C)=O)C1, C8H12O5:

Vibrational wavenumbers, cm⁻¹: 22, 28, 45, 57, 79, 113, 122, 157, 173, 213, 256, 300, 360, 394, 444, 514, 569, 606, 659, 741, 757, 789, 877, 886, 938, 951, 969, 977, 1015, 1033, 1064, 1072, 1097, 1129, 1146, 1186, 1195, 1215, 1233, 1258, 1270, 1313, 1324, 1350, 1388, 1400, 1414, 1419, 1480, 1480, 1488, 1494, 1497, 1509, 1532, 1797, 1814, 3059, 3065, 3068, 3090, 3097, 3116, 3140, 3151, 3154, 3158, 3182, 3183
Zero-point energy: 533 kJ/mol
Entropy at 298.15 K (vibrations below 60 cm^-1 counted as 60): 495.8 J/(mol K)
Rotational constants (GHz): 2.276, 0.344, 0.335

25
COC(=O)[C@H]1CO[C@H](OC(C)=O)C1
O -0.22 -3.95 -0.77
C -0.01 -3.36 0.26
H 0.73 4.76 0.50
H 2.04 -0.27 -0.13
H 0.11 0.64 1.03
C 1.15 -0.09 -0.72
C 0.14 0.82 -0.05
O 0.32 -2.05 0.32
O -0.94 -0.92 -1.27
O 1.12 2.75 -1.11
C -0.08 -3.96 1.63
H -0.54 4.70 -0.72
H 0.69 -2.03 -1.71
H -1.98 0.25 0.08
H 1.44 0.32 -1.69
H -0.98 4.90 1.00
C -0.29 4.44 0.30
H -1.54 1.02 -1.46
H 0.87 -3.79 2.15
C 0.34 -1.35 -0.94
C -1.20 0.35 -0.67
H -0.28 -5.02 1.56
C 0.37 2.28 -0.30
O -0.41 3.03 0.50
H -0.86 -3.46 2.20